**Dissociation curves of trimethylamine, CN(C)C and chlorine, ClCl, N···Cl, computed (gas phase, molecules kept rigid in the shapes that they have in contact, zero with the same shapes far apart, machine-learned potential, ±0.004 eV)**

distance (Å): energy (eV)
- 1.87: -0.102
- 2.07: -0.496
- 2.27: -0.585
- 2.47: -0.539
- 2.67: -0.447
- 2.97: -0.308
- 3.27: -0.206
- 3.77: -0.106
- 4.27: -0.057
- 5.27: -0.019
- 6.27: -0.006
- 8.27: -0.001